Enthalpies of homolysis, calculated (gas phase, 298.15 K, machine-learned potential, ±0.5 kcal/mol)

**CCCOC(=N)CCN**

bond	radicals formed	enthalpy of homolysis (kcal/mol)
C-C	[CH2]C(=N)OCCC + [CH2]N	77.0
C-O	[CH2]CC + N=C([O])CCN	80.9
C-N	[CH2]CC(=N)OCCC + amino radical, [NH2]	86.8
C-C	ethyl radical, [CH2]C + [CH2]OC(=N)CCN	89.0
C-C	methyl radical, [CH3] + [CH2]COC(=N)CCN	90.5
C-H	CCCOC(=N)C[CH]N + hydrogen atom, [H]	92.5
C-H	CCCOC(=N)[CH]CN + hydrogen atom, [H]	93.8
C-C	CCCO[C]=N + [CH2]CN	94.9
C-O	CCC[O] + N=[C]CCN	97.4
C-H	CC[CH]OC(=N)CCN + hydrogen atom, [H]	98.0
N-H	CCCOC(=[N])CCN + hydrogen atom, [H]	98.4
C-H	C[CH]COC(=N)CCN + hydrogen atom, [H]	99.4
N-H	CCCOC(=N)CC[NH] + hydrogen atom, [H]	100.6
C-H	[CH2]CCOC(=N)CCN + hydrogen atom, [H]	101.5

**CCCOC(C)=N**

bond	radicals formed	enthalpy of homolysis (kcal/mol)
C-O	[CH2]CC + CC(=N)[O]	80.4
C-C	ethyl radical, [CH2]C + [CH2]OC(C)=N	88.9
C-C	methyl radical, [CH3] + [CH2]COC(C)=N	90.4
C-C	CCCO[C]=N + methyl radical, [CH3]	94.8
C-H	[CH2]C(=N)OCCC + hydrogen atom, [H]	96.2
N-H	CCCOC(C)=[N] + hydrogen atom, [H]	98.0
C-O	CCC[O] + C[C]=N	98.0
C-H	CC[CH]OC(C)=N + hydrogen atom, [H]	98.1
C-H	C[CH]COC(C)=N + hydrogen atom, [H]	99.8
C-H	[CH2]CCOC(C)=N + hydrogen atom, [H]	101.8

**CCOC(=N)CC(C)C**

bond	radicals formed	enthalpy of homolysis (kcal/mol)
C-O	ethyl radical, [CH2]C + CC(C)CC(=N)[O]	80.6
C-C	[CH2]C(=N)OCC + isopropyl radical, C[CH]C	82.4
C-C	C[CH]CC(=N)OCC + methyl radical, [CH3]	89.3
C-C	methyl radical, [CH3] + [CH2]OC(=N)CC(C)C	90.0
C-H	CCOC(=N)[CH]C(C)C + hydrogen atom, [H]	93.7
C-C	CCO[C]=N + [CH2]C(C)C	94.6
C-H	CCOC(=N)C[C](C)C + hydrogen atom, [H]	97.1
C-H	C[CH]OC(=N)CC(C)C + hydrogen atom, [H]	97.7
N-H	CCOC(=[N])CC(C)C + hydrogen atom, [H]	97.7
C-O	CC[O] + CC(C)C[C]=N	98.3
C-H	[CH2]C(C)CC(=N)OCC + hydrogen atom, [H]	101.9
C-H	[CH2]COC(=N)CC(C)C + hydrogen atom, [H]	102.6

**CCOC(=N)CN**

bond	radicals formed	enthalpy of homolysis (kcal/mol)
C-N	[CH2]C(=N)OCC + amino radical, [NH2]	78.3
C-O	ethyl radical, [CH2]C + N=C([O])CN	78.5
C-H	CCOC(=N)[CH]N + hydrogen atom, [H]	81.5
C-C	CCO[C]=N + [CH2]N	85.5
C-C	methyl radical, [CH3] + [CH2]OC(=N)CN	87.6
C-H	C[CH]OC(=N)CN + hydrogen atom, [H]	95.4
C-O	CC[O] + N=[C]CN	96.3
N-H	CCOC(=[N])CN + hydrogen atom, [H]	96.5
N-H	CCOC(=N)C[NH] + hydrogen atom, [H]	97.7
C-H	[CH2]COC(=N)CN + hydrogen atom, [H]	100.2